Calculated electron affinities of radicals (isolated molecules, 298.15 K, ±0.5 kcal/mol)

radical	anion	electron affinity (kcal/mol)
C=CCC(=O)N(C)C[NH]	C=CCC(=O)N(C)C[NH-]	37.3
C=C[CH]C(=O)N(C)CN	C=C[CH-]C(=O)N(C)CN	38.0
N#CN1CCC([S])C1	N#CN1CCC([S-])C1	63.5